A distorted molecule, calculated positions (Å) and forces (eV/Å, ±0.009). Atoms in the order of the SMILES, hydrogens last

**O=C(O)[C@H]1C=CCC[C@@H]1[C@@H]1CO1**

Energy above the relaxed shape: 0.566 eV

atom  x (Å)   y (Å)   z (Å)   Fx (eV/Å)  Fy (eV/Å)  Fz (eV/Å)
O1    -0.228  1.076   -2.806  -0.135     -0.219     0.336
C2    -0.670  1.464   -1.757  0.468      0.760      0.881
O3    -1.607  2.431   -1.679  -0.151     0.008      -0.186
C4    -0.252  1.067   -0.313  -2.266     -7.735     -4.880
C5    -1.504  0.347   0.272   0.554      1.127      0.218
C6    -1.596  -0.948  0.578   0.236      0.074      -0.165
C7    -0.515  -1.943  0.286   0.031      -0.052     0.060
C8    0.454   -1.418  -0.766  -0.348     0.305      0.025
C9    0.907   0.010   -0.457  0.017      1.076      0.621
C10   1.753   0.036   0.792   0.209      -0.180     -0.056
C11   1.288   0.446   2.116   0.018      0.000      -0.008
O12   2.103   1.317   1.321   -0.004     -0.006     0.012
H13   -1.809  2.686   -2.588  -0.067     0.011      -0.019
H14   -0.001  1.851   0.187   1.553      4.867      3.146
H15   -2.323  1.020   0.493   -0.116     -0.090     0.048
H16   -2.491  -1.303  1.073   -0.060     0.008      -0.093
H17   0.015   -2.179  1.215   0.002      -0.002     -0.018
H18   -0.962  -2.880  -0.051  -0.004     0.005      0.002
H19   -0.033  -1.414  -1.741  -0.001     -0.023     0.008
H20   1.324   -2.071  -0.843  0.041      0.060      0.014
H21   1.547   0.346   -1.274  0.017      -0.004     -0.001
H22   2.592   -0.655  0.762   0.020      0.008      0.049
H23   0.265   0.771   2.246   -0.007     -0.001     0.014
H24   1.776   0.049   2.998   -0.005     0.004      -0.007